Reaction enthalpies from bond strengths, computed (isolated molecules, 298.15 K, bond dissociation enthalpies in kJ/mol, from a machine-learned potential, ±3 kJ/mol):

CC(=O)NC1CCN(C(C)C)C(=O)C1 + ClCl -> CC(C)N1CCC(NC(=O)CCl)CC1=O + Cl; broken C-H in CC(=O)NC1CCN(C(C)C)C(=O)C1 413, Cl-Cl in ClCl 242; formed C-Cl in CC(C)N1CCC(NC(=O)CCl)CC1=O 332, H-Cl in Cl 431; ΔH 655 - 763 = -108 kJ/mol

CC(=O)NC1CCN(N(C)C)C(=O)C1 + Br -> CC(=O)NC1CCN(Br)C(=O)C1 + CNC; broken N-N in CC(=O)NC1CCN(N(C)C)C(=O)C1 284, Br-H in Br 365; formed N-Br in CC(=O)NC1CCN(Br)C(=O)C1 223, N-H in CNC 393; ΔH 649 - 616 = 33 kJ/mol